Conformers, computed (isolated molecules, atoms numbered as in the SMILES, hydrogens last, ±0.004 eV):

CSCC(=O)/C=C/c1ccc(C#N)cc1:

conformer  shape                                                                    ΔE (eV)
1          C1-S2-C3-C4 -64°; S2-C3-C4-O5 106°; C3-C4-C6-C7 179°; C6-C7-C8-C9 -178°  0.000
2          C1-S2-C3-C4 63°; S2-C3-C4-O5 -108°; C3-C4-C6-C7 178°; C6-C7-C8-C9 171°   0.001
3          C1-S2-C3-C4 -65°; S2-C3-C4-O5 98°; C3-C4-C6-C7 3°; C6-C7-C8-C9 -172°     0.039

CSCC(=O)/C=C\c1ccc(C#N)cc1:

conformer  shape                                                                     ΔE (eV)
1          C1-S2-C3-C4 -65°; S2-C3-C4-O5 100°; C3-C4-C6-C7 -162°; C6-C7-C8-C9 165°   0.000
2          C1-S2-C3-C4 69°; S2-C3-C4-O5 -93°; C3-C4-C6-C7 56°; C6-C7-C8-C9 37°       0.002
3          C1-S2-C3-C4 -64°; S2-C3-C4-O5 103°; C3-C4-C6-C7 -179°; C6-C7-C8-C9 -148°  0.012
4          C1-S2-C3-C4 -61°; S2-C3-C4-O5 111°; C3-C4-C6-C7 150°; C6-C7-C8-C9 33°     0.015
5          C1-S2-C3-C4 -70°; S2-C3-C4-O5 100°; C3-C4-C6-C7 164°; C6-C7-C8-C9 141°    0.022

CO[C@@]1(Oc2nnns2)C[C@@H](NC(=O)c2nnnn2B(O)O)CN1:

conformer  shape                                                                                                                                                                   ΔE (eV)
1          C1-O2-C3-O4 -54°; O2-C3-O4-C5 -67°; C3-O4-C5-N6 3°; C10-C11-N12-C13 -100°; C11-N12-C13-O14 -1°; hydrogen bond O21-H···O14 1.70 Å; hydrogen bond O22-H···N18 2.23 Å      0.000
2          C1-O2-C3-O4 180°; O2-C3-O4-C5 62°; C3-O4-C5-N6 14°; C10-C11-N12-C13 -87°; C11-N12-C13-O14 -5°; hydrogen bond O21-H···N18 2.23 Å; hydrogen bond O22-H···O14 1.70 Å       0.012
3          C1-O2-C3-O4 -56°; O2-C3-O4-C5 -174°; C3-O4-C5-N6 -150°; C10-C11-N12-C13 -122°; C11-N12-C13-O14 -1°; hydrogen bond O21-H···O14 1.71 Å; hydrogen bond O22-H···N18 2.23 Å  0.037
4          C1-O2-C3-O4 -60°; O2-C3-O4-C5 -176°; C3-O4-C5-N6 -20°; C10-C11-N12-C13 -160°; C11-N12-C13-O14 -1°; hydrogen bond O22-H···O14 1.65 Å                                     0.086
5          C1-O2-C3-O4 -170°; O2-C3-O4-C5 -63°; C3-O4-C5-N6 153°; C10-C11-N12-C13 -66°; C11-N12-C13-O14 -1°; hydrogen bond O21-H···N18 2.24 Å; hydrogen bond O22-H···O14 1.71 Å    0.217

CO[C@@]1(Oc2nnns2)C[C@H](NC(=O)c2nnnn2B(O)O)CN1:

conformer  shape                                                                                                                                                             ΔE (eV)
1          C1-O2-C3-O4 73°; O2-C3-O4-C5 -180°; C3-O4-C5-N6 1°; C10-C11-N12-C13 104°; C11-N12-C13-O14 1°; hydrogen bond O21-H···N18 2.23 Å; hydrogen bond O22-H···O14 1.69 Å  0.000
2          C1-O2-C3-O4 69°; O2-C3-O4-C5 58°; C3-O4-C5-N6 16°; C10-C11-N12-C13 105°; C11-N12-C13-O14 2°; hydrogen bond O22-H···O14 1.66 Å                                     0.113
3          C1-O2-C3-O4 51°; O2-C3-O4-C5 62°; C3-O4-C5-N6 4°; C10-C11-N12-C13 89°; C11-N12-C13-O14 1°; hydrogen bond O21-H···O14 1.70 Å; hydrogen bond O22-H···N18 2.24 Å     0.158
4          C1-O2-C3-O4 50°; O2-C3-O4-C5 61°; C3-O4-C5-N6 4°; C10-C11-N12-C13 85°; C11-N12-C13-O14 1°; hydrogen bond O21-H···O14 1.70 Å; hydrogen bond O22-H···N18 2.23 Å     0.158
5          C1-O2-C3-O4 68°; O2-C3-O4-C5 49°; C3-O4-C5-N6 161°; C10-C11-N12-C13 169°; C11-N12-C13-O14 -1°                                                                     0.529

O=C(Nc1ccnc2ccccc12)[C@@]12NC[C@@H](O)C[C@@H]1CCO2:

conformer  shape                                                                                                                                                                                       ΔE (eV)
1          O1-C2-N3-C4 0°; C2-N3-C4-C5 -4°; O1-C2-C14-N15 -72°; C16-C17-O18-H35 69°; C2 on C14 axial; O23 on C14 equatorial; O18 on C17 equatorial; C21 on C20 axial; hydrogen bond N3-H···O23 1.99 Å  0.000
2          O1-C2-N3-C4 0°; C2-N3-C4-C5 1°; O1-C2-C14-N15 -71°; C16-C17-O18-H35 176°; C2 on C14 axial; O23 on C14 equatorial; O18 on C17 equatorial; C21 on C20 axial; hydrogen bond N3-H···O23 1.98 Å  0.035
3          O1-C2-N3-C4 3°; C2-N3-C4-C5 -11°; O1-C2-C14-N15 157°; C16-C17-O18-H35 -70°; hydrogen bond N3-H···N15 2.08 Å                                                                                 0.090
4          O1-C2-N3-C4 -1°; C2-N3-C4-C5 -8°; O1-C2-C14-N15 -61°; C16-C17-O18-H35 75°; hydrogen bond N3-H···O23 2.00 Å                                                                                  0.123